Conformers (computed, isolated molecules, atoms numbered as in the SMILES, hydrogens last, ±0.4 kJ/mol):

**N#CC/C=C\CN**

conformer: shape | energy above the lowest (kJ/mol)
- 1: C2-C3-C4-C5 126°; C4-C5-C6-N7 -126°; C5-C6-N7-H14 66° | 0.00
- 2: C2-C3-C4-C5 -113°; C4-C5-C6-N7 -64°; C5-C6-N7-H14 -175° | 0.65
- 3: C2-C3-C4-C5 -112°; C4-C5-C6-N7 -127°; C5-C6-N7-H14 -174° | 0.72
- 4: C2-C3-C4-C5 -96°; C4-C5-C6-N7 20°; C5-C6-N7-H14 -178° | 1.15
- 5: C2-C3-C4-C5 -44°; C4-C5-C6-N7 -47°; C5-C6-N7-H14 -40° | 10.30

**CN([C@H](N)Br)[C@]1(F)C[C@@](C)(F)CC[C@@]1(CO)/N=N/c1ccncc1**

- 1: C1-N2-C3-N4 61°; N2-C3-N4-H29 -176°; C1-N2-C6-F7 72°; C13-C14-C15-O16 38°; C14-C15-O16-H42 60°; N2 on C6 equatorial; F7 on C6 axial; C10 on C9 equatorial; F11 on C9 axial; C15 on C14 axial; N17 on C14 equatorial; hydrogen bond O16-H···N18 2.14 Å | 0.00
- 2: C1-N2-C3-N4 59°; N2-C3-N4-H29 -175°; C1-N2-C6-F7 68°; C13-C14-C15-O16 53°; C14-C15-O16-H42 -70°; N2 on C6 equatorial; F7 on C6 axial; C10 on C9 equatorial; F11 on C9 axial; C15 on C14 axial; N17 on C14 equatorial | 19.14

**CC(=O)C[C@H](CC=O)CCC#N**

- 1: C1-C2-C4-C5 -172°; C2-C4-C5-C6 -147°; C4-C5-C6-C7 -60°; C5-C6-C7-O8 1°; C4-C5-C9-C10 -61° | 0.00
- 2: C1-C2-C4-C5 -173°; C2-C4-C5-C6 -72°; C4-C5-C6-C7 167°; C5-C6-C7-O8 1°; C4-C5-C9-C10 -94° | 0.56
- 3: C1-C2-C4-C5 -162°; C2-C4-C5-C6 -176°; C4-C5-C6-C7 178°; C5-C6-C7-O8 110°; C4-C5-C9-C10 68° | 1.80
- 4: C1-C2-C4-C5 -94°; C2-C4-C5-C6 -71°; C4-C5-C6-C7 167°; C5-C6-C7-O8 0°; C4-C5-C9-C10 -100° | 1.91
- 5: C1-C2-C4-C5 172°; C2-C4-C5-C6 -65°; C4-C5-C6-C7 -67°; C5-C6-C7-O8 11°; C4-C5-C9-C10 -175° | 2.25